# Vibrations, calculated (isolated molecules, harmonic)

## [SiH3]OCCCl, C2H7ClOSi

Frequencies (harmonic, cm-1): 36, 96, 116, 157, 293, 320, 726, 736, 768, 801, 862, 962, 977, 996, 1064, 1092, 1148, 1219, 1283, 1320, 1424, 1501, 1526, 2242, 2247, 2297, 3021, 3069, 3104, 3172
Zero-point energy: 230.7 kJ/mol
Entropy at 298.15 K (vibrations below 60 cm^-1 counted as 60): 358.5 J/(mol K)
Rotational constants (GHz): 18.153, 0.956, 0.929

## COc1c(N)ccnc1N, C6H9N3O

Frequencies (harmonic, cm-1): 89, 128, 184, 188, 240, 298, 310, 395, 404, 434, 506, 529, 558, 581, 595, 625, 679, 711, 791, 812, 856, 974, 1023, 1030, 1066, 1144, 1187, 1190, 1212, 1266, 1308, 1352, 1378, 1477, 1496, 1502, 1518, 1540, 1621, 1631, 1652, 1670, 3030, 3105, 3148, 3174, 3199, 3566, 3568, 3680, 3683
Zero-point energy: 408.5 kJ/mol
Entropy at 298.15 K (vibrations below 60 cm^-1 counted as 60): 391.7 J/(mol K)
Rotational constants (GHz): 1.749, 1.549, 0.873